Molecules relaxed and distorted, calculated positions (nm). Atoms in the order of the SMILES, hydrogens last

# C=CC(=C=O)CCC(=O)O

Relaxed:
Positions:
C1 -0.1158 -0.1279 -0.1967
C2 0.0014 -0.1537 -0.1372
C3 0.0842 -0.0547 -0.0695
C4 0.1977 -0.0945 -0.0141
O5 0.2975 -0.1304 0.0328
C6 0.0422 0.0895 -0.0556
C7 -0.0619 0.1092 0.0538
C8 -0.0025 0.0898 0.1905
O9 0.1151 0.0821 0.2153
O10 -0.0974 0.0834 0.2859
H11 -0.1709 -0.2069 -0.2453
H12 -0.1589 -0.0288 -0.1989
H13 0.0392 -0.2552 -0.1385
H14 0.1288 0.1520 -0.0342
H15 0.0014 0.1226 -0.1512
H16 -0.1037 0.2101 0.0509
H17 -0.1456 0.0403 0.0424
H18 -0.0508 0.0731 0.3699

242.4 kJ/mol higher:
Positions:
C1 -0.1087 -0.1303 -0.1908
C2 0.0007 -0.1569 -0.1383
C3 0.0775 -0.0434 -0.0718
C4 0.2090 -0.0992 -0.0257
O5 0.3053 -0.1260 0.0324
C6 0.0522 0.0921 -0.0600
C7 -0.0661 0.1082 0.0537
C8 -0.0022 0.0994 0.1909
O9 0.1125 0.0820 0.2131
O10 -0.1064 0.0903 0.2765
H11 -0.1728 -0.2032 -0.2396
H12 -0.1515 -0.0238 -0.1952
H13 0.0314 -0.2611 -0.1348
H14 0.1349 0.1563 -0.0542
H15 -0.0040 0.1333 -0.1600
H16 -0.1112 0.2105 0.0487
H17 -0.1579 0.0476 0.0369
H18 -0.0547 0.0791 0.3660

# O=C(O)/C=C\C=C/O

213.8 kJ/mol higher:
Positions:
O1 0.1605 -0.0829 -0.0203
C2 0.0748 -0.1401 0.0449
O3 0.1009 -0.2592 0.1012
C4 -0.0620 -0.0981 0.0702
C5 -0.1298 0.0069 0.0177
C6 -0.0733 0.1070 -0.0526
C7 0.0132 0.1931 -0.0863
O8 0.1361 0.1730 -0.0420
H9 0.1923 -0.2803 0.0788
H10 -0.1174 -0.1663 0.1329
H11 -0.2348 0.0051 0.0447
H12 -0.1872 0.1660 -0.1101
H13 0.0044 0.2847 -0.1433
H14 0.1489 0.0773 -0.0225

Relaxed:
Positions:
O1 0.1605 -0.0829 -0.0203
C2 0.0748 -0.1401 0.0449
O3 0.1009 -0.2592 0.1012
C4 -0.0620 -0.0981 0.0702
C5 -0.1298 0.0069 0.0177
C6 -0.0996 0.1206 -0.0658
C7 0.0132 0.1931 -0.0863
O8 0.1361 0.1730 -0.0420
H9 0.1923 -0.2803 0.0788
H10 -0.1174 -0.1663 0.1329
H11 -0.2348 0.0051 0.0447
H12 -0.1872 0.1660 -0.1101
H13 0.0044 0.2847 -0.1433
H14 0.1489 0.0773 -0.0225